# Conformers of CC(C)C[C@@H](C)CC(N)=O, computed (isolated molecules, atoms numbered as in the SMILES, hydrogens last, ±0.4 kJ/mol)

conformer: shape, relative energy (kJ/mol)
1: C1-C2-C4-C5 56°; C2-C4-C5-C6 60°; C4-C5-C7-C8 66°; C5-C7-C8-N9 -138°; C7-C8-N9-H26 -175°, 0.00
2: C1-C2-C4-C5 -179°; C2-C4-C5-C6 59°; C4-C5-C7-C8 171°; C5-C7-C8-N9 139°; C7-C8-N9-H26 5°, 0.18
3: C1-C2-C4-C5 -65°; C2-C4-C5-C6 174°; C4-C5-C7-C8 83°; C5-C7-C8-N9 -144°; C7-C8-N9-H26 -171°, 1.64
4: C1-C2-C4-C5 57°; C2-C4-C5-C6 57°; C4-C5-C7-C8 177°; C5-C7-C8-N9 -70°; C7-C8-N9-H26 -176°, 3.83
5: C1-C2-C4-C5 -179°; C2-C4-C5-C6 179°; C4-C5-C7-C8 -178°; C5-C7-C8-N9 -70°; C7-C8-N9-H26 -176°, 3.99